# Enthalpies of isomers (calculated, gas phase, 298.15 K)

## C12H21F3O4 (±1.2 kJ/mol)

isomer                                             ΔH relative to the lowest isomer listed (kJ/mol)
CCO[C@@H]1OC[C@@H]([C@H](CO)OC(F)(F)F)CC[C@H]1C    5.6
CCO[C@@H]1OC[C@@H]([C@H](CO)OC(F)(F)F)CC[C@@H]1C   3.9
CCO[C@@H]1OC[C@@H]([C@@H](CO)OC(F)(F)F)CC[C@H]1C   3.5
CCO[C@@H]1OC[C@@H]([C@@H](CO)OC(F)(F)F)CC[C@@H]1C  0.0

## C13H20S (±3 kJ/mol)

isomer                    ΔH relative to the lowest isomer listed (kJ/mol)
CSCCCCCCc1ccccc1          30.7
CC(C)(C)CSCCc1ccccc1      10.2
CSCCc1cccc(C(C)(C)C)c1    9.6
CSc1cccc(CCC(C)(C)C)c1    7.8
CSc1cc(C(C)C)cc(C(C)C)c1  2.7
Cc1ccc(CSCC(C)(C)C)cc1    0.0

## C13H22O2 (±3 kJ/mol)

isomer                                      ΔH relative to the lowest isomer listed (kJ/mol)
C=C[C@H](C[C@H](C=C)C(=O)OC)C(C)(C)C        133.1
C1CC[C@@]23CCOCC[C@@H]2OCC[C@H]3C1          100.3
CC(=O)C[C@@H](C)[C@@]12CCCC[C@@H]1CCO2      45.2
CC(C)[C@@H]1CC[C@@H](C(=O)O)[C@H](C2CC2)C1  30.4
COC(=O)[C@@H]1CCCC[C@@H]2CCCC[C@H]21        0.0

## C11H11ClO (±2 kJ/mol)

isomer                  ΔH relative to the lowest isomer listed (kJ/mol)
COC=C=CCc1ccc(Cl)cc1    157.2
C=CCCC(=O)c1ccc(Cl)cc1  0.0

## C8H6N2O3 (±2 kJ/mol)

isomer                            ΔH relative to the lowest isomer listed (kJ/mol)
N#Cc1ccc(CO[N+](=O)[O-])cc1       458.1
O=C=C(C[N+](=O)[O-])c1ccncc1      416.0
N#CCOc1cccc([N+](=O)[O-])c1       403.5
N#Cc1cccc(OC[N+](=O)[O-])c1       385.8
O=[N+]([O-])c1ccc(-c2ccco2)[nH]1  383.7
N#C/C=N\OC(=O)Cc1ccco1            330.6
O=C=NCc1ccc([N+](=O)[O-])cc1      322.1
O=[N+]([O-])c1cc2cccc(O)c2[nH]1   305.4
O=[N+]([O-])c1cccc2cc(O)[nH]c12   288.5
N#CN(Oc1ccccc1)C(=O)O             264.0
O=C(O)c1cc(-c2ccco2)n[nH]1        101.8
O=c1cc(-c2ccco2)[nH]c(=O)[nH]1    0.0

## C14H18N2 (±1.1 kJ/mol)

isomer                         ΔH relative to the lowest isomer listed (kJ/mol)
CN(C)/C=C/C=C\C=C/c1ccc(N)cc1  14.1
CN(C)/C=C/C=C/C=C\c1ccc(N)cc1  10.2
CN(C)/C=C/C=C\C=C\c1ccc(N)cc1  4.0
CN(C)/C=C/C=C/C=C/c1ccc(N)cc1  0.0

## C9H13FO (±0.9 kJ/mol)

isomer                   ΔH relative to the lowest isomer listed (kJ/mol)
C=CC[C@@H](/C=C\CF)OC=C  8.6
C=CC[C@@H](/C=C/CF)OC=C  0.0

## C13H22N2O4 (±1.2 kJ/mol)

isomer                                    ΔH relative to the lowest isomer listed (kJ/mol)
CCOc1ccc(N(C)[C@@](O)(/C=N\O)C(C)(C)C)o1  6.8
CCOc1ccc(N(C)[C@@](O)(/C=N/O)C(C)(C)C)o1  0.0